Vibrations, calculated (isolated molecules, harmonic)

COC(=O)c1[nH]ccc1Oc1ccoc1, C10H9NO4

Vibrational wavenumbers, cm⁻¹: 27, 37, 65, 85, 112, 127, 158, 206, 258, 298, 317, 355, 385, 420, 532, 559, 606, 624, 639, 677, 715, 737, 744, 760, 790, 795, 823, 858, 864, 877, 915, 997, 1012, 1042, 1081, 1093, 1104, 1160, 1185, 1217, 1222, 1242, 1256, 1300, 1330, 1356, 1421, 1458, 1484, 1497, 1501, 1509, 1536, 1546, 1617, 1656, 1746, 3065, 3146, 3180, 3264, 3268, 3280, 3292, 3302, 3663
Zero-point energy: 475 kJ/mol
Entropy at 298.15 K (vibrations below 60 cm^-1 counted as 60): 482.6 J/(mol K)
Rotational constants (GHz): 1.120, 0.364, 0.290

C=C(CN)CO/C=C/CN, C7H14N2O

Vibrational wavenumbers, cm⁻¹: 36, 42, 85, 116, 121, 140, 214, 243, 256, 291, 305, 350, 425, 454, 488, 602, 661, 731, 810, 832, 861, 866, 901, 939, 961, 976, 993, 1009, 1062, 1079, 1082, 1094, 1176, 1183, 1242, 1264, 1305, 1314, 1340, 1356, 1387, 1395, 1403, 1427, 1466, 1497, 1506, 1509, 1658, 1665, 1700, 1714, 3006, 3023, 3044, 3075, 3085, 3087, 3142, 3182, 3184, 3232, 3493, 3507, 3577, 3597
Zero-point energy: 555 kJ/mol
Entropy at 298.15 K (vibrations below 60 cm^-1 counted as 60): 452.4 J/(mol K)
Rotational constants (GHz): 2.637, 0.509, 0.468

O=C(N[C@H]1CCCN1)N(/C=N\O)C1CC1, C9H16N4O2

Vibrational wavenumbers, cm⁻¹: 33, 40, 61, 86, 100, 111, 125, 151, 185, 225, 256, 288, 316, 373, 398, 402, 443, 462, 528, 552, 587, 604, 633, 766, 780, 800, 822, 828, 848, 880, 894, 898, 924, 936, 948, 961, 965, 981, 1034, 1065, 1082, 1087, 1109, 1120, 1136, 1150, 1169, 1201, 1213, 1218, 1223, 1265, 1273, 1310, 1322, 1329, 1352, 1364, 1383, 1391, 1407, 1414, 1452, 1469, 1491, 1500, 1512, 1522, 1536, 1715, 1739, 3004, 3051, 3058, 3074, 3091, 3124, 3139, 3147, 3157, 3165, 3232, 3238, 3253, 3592, 3658, 3848
Zero-point energy: 691 kJ/mol
Entropy at 298.15 K (vibrations below 60 cm^-1 counted as 60): 513.9 J/(mol K)
Rotational constants (GHz): 1.305, 0.320, 0.287

N#CCC(=O)/C=C/CBr, C6H6BrNO

Vibrational wavenumbers, cm⁻¹: 37, 60, 72, 119, 153, 198, 286, 341, 357, 434, 512, 538, 618, 664, 835, 846, 919, 953, 964, 1001, 1092, 1156, 1201, 1235, 1285, 1310, 1319, 1341, 1464, 1487, 1691, 1747, 2300, 3068, 3106, 3140, 3172, 3181, 3188
Zero-point energy: 283 kJ/mol
Entropy at 298.15 K (vibrations below 60 cm^-1 counted as 60): 424.8 J/(mol K)
Rotational constants (GHz): 2.035, 0.435, 0.387